Geometry, calculated (gas phase, Å, at the energy minimum)

19
C9H10
C 1.48 0.95 1.46
H -0.83 0.16 -2.43
H 0.87 -1.05 0.77
C -0.90 1.54 2.13
C -0.10 0.44 -0.50
H 1.56 1.95 1.06
C 0.58 -0.01 0.73
H 0.57 -2.20 -0.98
H 0.18 -0.12 2.90
H 0.08 -3.41 -3.02
C -0.32 -0.31 -1.60
C 0.05 -1.70 -1.79
H -2.57 3.08 2.22
C -0.21 -2.38 -2.91
C 0.15 0.57 2.07
C -1.79 2.36 2.18
H -0.72 -1.91 -3.74
H -0.44 1.47 -0.50
H 2.37 0.56 1.92
SMILES: C#C[C@@H]1C[C@@H]1/C=C\C=C

22
C6H9F3O2S2
F 0.22 3.88 -1.66
H 1.65 1.48 1.37
H -1.95 -0.33 -0.32
C 0.66 1.86 1.14
H -1.67 -1.39 1.07
H 0.50 0.01 -0.54
C -1.05 -2.20 -0.84
C -1.25 -1.04 0.13
H -0.64 -1.83 -1.79
F -0.85 3.87 0.21
H 1.86 -2.10 -0.80
S 0.01 -3.52 -0.22
O -0.31 0.87 1.15
C 0.03 -0.28 0.40
H -2.00 -2.67 -1.06
H 0.33 2.62 1.84
C -0.22 3.10 -0.68
F -1.13 2.28 -1.20
H 2.23 -3.23 0.51
C 1.48 -2.55 0.12
S 1.24 -1.26 1.36
O 0.84 2.45 -0.16
SMILES: FC(F)(F)OCO[C@@H]1CCSCS1